## Reaction thermochemistry, computed (gas phase, 298.15 K, ±0.6 kcal/mol)

reaction: type; ΔH (kcal/mol)
- CCCCC(C)C(C)C + ClCl = CCC(Cl)CC(C)C(C)C + Cl: chlorination of a saturated carbon; -32.2